# Proton affinities (calculated, isolated molecules, 298.15 K, machine-learned potential, ±0.02 eV)

## CSc1ccncc1OC(C)=O

ion formed: atom; proton affinity (eV)
- CSc1cc[nH+]cc1OC(C)=O: N; 9.989
- CSc1ccncc1OC(C)=[OH+]: O; 8.618
- C[SH+]c1ccncc1OC(C)=O: S; 8.469

## CN=C(C)C(=O)O

- C[NH+]=C(C)C(=O)O: N; 9.431

## C1CSc2snnc2C1

- C1CSc2sn[nH+]c2C1: N; 9.321
- C1CSc2s[nH+]nc2C1: N; 9.209
- C1C[SH+]c2snnc2C1: S; 8.004